**Calculated bond lengths and angles (isolated molecules, atoms numbered as in the SMILES, hydrogens last)**

CO[C@H]1C[C@@H]([N+](=O)[O-])CCC1=O:

bond	length (Å)
C1-O2	1.416
O2-C3	1.411
C3-C4	1.521
C4-C5	1.526
C5-N6	1.518
N6=O7	1.218
N6-O8	1.220
C5-C9	1.519
C9-C10	1.534
C10-C11	1.506
C11=O12	1.210
C11-C3	1.528
C1-H13	1.094
C1-H14	1.085
C1-H15	1.093
C3-H16	1.094
C4-H17	1.091
C4-H18	1.088
C5-H19	1.089
C9-H20	1.087
C9-H21	1.092
C10-H22	1.091
C10-H23	1.087

angle	value (degrees)
C1-O2-C3	112.6
O2-C3-C4	106.9
O2-C3-C11	110.5
C4-C3-C11	109.1
C3-C4-C5	112.4
C4-C5-N6	110.0
C4-C5-C9	113.1
N6-C5-C9	111.9
C5-N6-O7	116.1
C5-N6-O8	118.6
O7-N6-O8	125.2
C5-C9-C10	113.5
C9-C10-C11	109.4
C10-C11-O12	124.1

CCO[C@]1(Cl)CC[C@]2(O)N([Si](C)(C)CBr)CN(C(N)=O)[C@]21C:

bond	length (Å)
C1-C2	1.508
C2-O3	1.429
O3-C4	1.390
C4-Cl5	1.821
C4-C6	1.566
C6-C7	1.557
C7-C8	1.515
C8-O9	1.428
C8-N10	1.434
N10-Si11	1.737
Si11-C12	1.857
Si11-C13	1.857
Si11-C14	1.882
C14-Br15	1.958
N10-C16	1.478
C16-N17	1.483
N17-C18	1.385
C18-N19	1.364
C18=O20	1.219
N17-C21	1.452
C21-C22	1.537
C21-C4	1.544
C21-C8	1.537
C1-H23	1.088
C1-H24	1.088
C1-H25	1.089
C2-H26	1.090
C2-H27	1.092
C6-H28	1.085
C6-H29	1.089
C7-H30	1.086
C7-H31	1.087
O9-H32	0.964
C12-H33	1.091
C12-H34	1.091
C12-H35	1.090
C13-H36	1.090
C13-H37	1.090
C13-H38	1.090
C14-H39	1.086
C14-H40	1.088
C16-H41	1.093
C16-H42	1.091
N19-H43	1.006
N19-H44	1.003
C22-H45	1.087
C22-H46	1.087
C22-H47	1.087

angle	value (degrees)
C1-C2-O3	107.0
C2-O3-C4	117.0
O3-C4-Cl5	106.8
O3-C4-C6	114.8
O3-C4-C21	109.3
Cl5-C4-C6	111.7
Cl5-C4-C21	112.5
C6-C4-C21	101.8
C4-C6-C7	108.3
C6-C7-C8	100.9
C7-C8-O9	103.0
C7-C8-N10	126.5
C7-C8-C21	102.6
O9-C8-N10	111.0

c1ncc(OC[C@H]2CCC[C@H]3CCCC[C@H]3CC2)[nH]1:

bond	length (Å)
C1:N2	1.304
N2:C3	1.386
C3:C4	1.367
C4-O5	1.343
O5-C6	1.428
C6-C7	1.517
C7-C8	1.528
C8-C9	1.533
C9-C10	1.537
C10-C11	1.535
C11-C12	1.531
C12-C13	1.525
C13-C14	1.524
C14-C15	1.525
C15-C16	1.534
C16-C17	1.542
C17-C18	1.531
C4:N19	1.367
N19:C1	1.369
C18-C7	1.526
C16-C11	1.543
C1-H20	1.076
C3-H21	1.074
C6-H22	1.095
C6-H23	1.094
C7-H24	1.093
C8-H25	1.094
C8-H26	1.095
C9-H27	1.088
C9-H28	1.091
C10-H29	1.093
C10-H30	1.093
C11-H31	1.098
C12-H32	1.093
C12-H33	1.093
C13-H34	1.091
C13-H35	1.094
C14-H36	1.094
C14-H37	1.091
C15-H38	1.092
C15-H39	1.094
C16-H40	1.095
C17-H41	1.093
C17-H42	1.088
C18-H43	1.095
C18-H44	1.092
N19-H45	1.003

angle	value (degrees)
N2-C1-N19	111.8
C1-N2-C3	105.8
N2-C3-C4	109.3
C3-C4-O5	135.2
C3-C4-N19	106.5
O5-C4-N19	118.3
C4-O5-C6	113.3
O5-C6-C7	108.9
C6-C7-C8	107.8
C6-C7-C18	109.7
C8-C7-C18	115.3
C7-C8-C9	116.9
C8-C9-C10	114.7
C9-C10-C11	117.3

c1ncc(OC[C@H]2CCC[C@H]3CCCC[C@@H]3CC2)[nH]1:

bond	length (Å)
C1:N2	1.304
N2:C3	1.386
C3:C4	1.367
C4-O5	1.344
O5-C6	1.427
C6-C7	1.516
C7-C8	1.538
C8-C9	1.532
C9-C10	1.527
C10-C11	1.528
C11-C12	1.528
C12-C13	1.525
C13-C14	1.524
C14-C15	1.525
C15-C16	1.531
C16-C17	1.537
C17-C18	1.530
C4:N19	1.367
N19:C1	1.369
C18-C7	1.533
C16-C11	1.536
C1-H20	1.076
C3-H21	1.074
C6-H22	1.096
C6-H23	1.093
C7-H24	1.094
C8-H25	1.090
C8-H26	1.091
C9-H27	1.092
C9-H28	1.093
C10-H29	1.092
C10-H30	1.094
C11-H31	1.099
C12-H32	1.095
C12-H33	1.093
C13-H34	1.094
C13-H35	1.091
C14-H36	1.091
C14-H37	1.094
C15-H38	1.096
C15-H39	1.093
C16-H40	1.094
C17-H41	1.094
C17-H42	1.093
C18-H43	1.094
C18-H44	1.096
N19-H45	1.003

angle	value (degrees)
N2-C1-N19	111.8
C1-N2-C3	105.8
N2-C3-C4	109.3
C3-C4-O5	135.2
C3-C4-N19	106.5
O5-C4-N19	118.3
C4-O5-C6	113.4
O5-C6-C7	108.4
C6-C7-C8	110.2
C6-C7-C18	107.6
C8-C7-C18	114.1
C7-C8-C9	114.9
C8-C9-C10	117.0
C9-C10-C11	118.1

c1ncc(OC[C@H]2CCC[C@@H]3CCCC[C@H]3CC2)[nH]1:

bond	length (Å)
C1:N2	1.304
N2:C3	1.386
C3:C4	1.368
C4-O5	1.344
O5-C6	1.427
C6-C7	1.517
C7-C8	1.530
C8-C9	1.528
C9-C10	1.538
C10-C11	1.536
C11-C12	1.533
C12-C13	1.522
C13-C14	1.521
C14-C15	1.521
C15-C16	1.533
C16-C17	1.530
C17-C18	1.533
C4:N19	1.367
N19:C1	1.369
C18-C7	1.538
C16-C11	1.535
C1-H20	1.076
C3-H21	1.074
C6-H22	1.096
C6-H23	1.094
C7-H24	1.095
C8-H25	1.096
C8-H26	1.091
C9-H27	1.091
C9-H28	1.093
C10-H29	1.092
C10-H30	1.089
C11-H31	1.098
C12-H32	1.092
C12-H33	1.095
C13-H34	1.091
C13-H35	1.094
C14-H36	1.091
C14-H37	1.094
C15-H38	1.092
C15-H39	1.096
C16-H40	1.096
C17-H41	1.094
C17-H42	1.095
C18-H43	1.094
C18-H44	1.089
N19-H45	1.003

angle	value (degrees)
N2-C1-N19	111.8
C1-N2-C3	105.8
N2-C3-C4	109.3
C3-C4-O5	135.1
C3-C4-N19	106.5
O5-C4-N19	118.4
C4-O5-C6	113.2
O5-C6-C7	109.4
C6-C7-C8	109.8
C6-C7-C18	107.9
C8-C7-C18	113.3
C7-C8-C9	117.4
C8-C9-C10	115.9
C9-C10-C11	115.6

c1ncc(OC[C@H]2CCC[C@@H]3CCCC[C@@H]3CC2)[nH]1:

bond	length (Å)
C1:N2	1.304
N2:C3	1.386
C3:C4	1.367
C4-O5	1.344
O5-C6	1.427
C6-C7	1.516
C7-C8	1.538
C8-C9	1.534
C9-C10	1.527
C10-C11	1.526
C11-C12	1.532
C12-C13	1.523
C13-C14	1.523
C14-C15	1.523
C15-C16	1.534
C16-C17	1.542
C17-C18	1.530
C4:N19	1.367
N19:C1	1.369
C18-C7	1.533
C16-C11	1.541
C1-H20	1.075
C3-H21	1.074
C6-H22	1.093
C6-H23	1.096
C7-H24	1.094
C8-H25	1.091
C8-H26	1.090
C9-H27	1.093
C9-H28	1.093
C10-H29	1.093
C10-H30	1.094
C11-H31	1.098
C12-H32	1.095
C12-H33	1.092
C13-H34	1.091
C13-H35	1.094
C14-H36	1.094
C14-H37	1.091
C15-H38	1.092
C15-H39	1.095
C16-H40	1.090
C17-H41	1.093
C17-H42	1.093
C18-H43	1.094
C18-H44	1.096
N19-H45	1.003

angle	value (degrees)
N2-C1-N19	111.8
C1-N2-C3	105.8
N2-C3-C4	109.3
C3-C4-O5	135.3
C3-C4-N19	106.5
O5-C4-N19	118.2
C4-O5-C6	113.6
O5-C6-C7	108.2
C6-C7-C8	110.1
C6-C7-C18	108.0
C8-C7-C18	114.1
C7-C8-C9	115.5
C8-C9-C10	118.1
C9-C10-C11	118.1